Computed bond dissociation enthalpies of COc1cccc(CCCN)c1 (isolated molecules, 298.15 K, machine-learned potential, ±2 kJ/mol)

| bond | radicals formed | bond dissociation enthalpy (kJ/mol) |
| --- | --- | --- |
| C-H | COc1cc[c]c(CCCN)c1 + [H] (hydrogen atom) | 474.4 |
| C-H | COc1[c]ccc(CCCN)c1 + [H] (hydrogen atom) | 472.8 |
| C-H | COc1[c]c(CCCN)ccc1 + [H] (hydrogen atom) | 471.0 |
| C-H | COc1c[c]cc(CCCN)c1 + [H] (hydrogen atom) | 470.0 |
| C-C | COc1c[c]ccc1 + [CH2]CCN | 432.3 |
| C-O | C[O] (methoxy radical) + NCCCc1c[c]ccc1 | 425.4 |
| N-H | COc1cccc(CCC[NH])c1 + [H] (hydrogen atom) | 416.1 |
| C-H | COc1cccc(C[CH]CN)c1 + [H] (hydrogen atom) | 415.5 |
| C-H | [CH2]Oc1cccc(CCCN)c1 + [H] (hydrogen atom) | 408.6 |
| C-H | COc1cccc(CC[CH]N)c1 + [H] (hydrogen atom) | 387.0 |
| C-H | COc1cccc([CH]CCN)c1 + [H] (hydrogen atom) | 369.3 |
| C-N | [CH2]CCc1cccc(OC)c1 + [NH2] (amino radical) | 361.0 |
| C-C | [CH2]Cc1cccc(OC)c1 + [CH2]N | 347.9 |
| C-C | [CH2]c1cccc(OC)c1 + [CH2]CN | 326.8 |
| C-O | [CH3] (methyl radical) + NCCCc1cccc([O])c1 | 270.0 |